Computed bond dissociation enthalpies (gas phase, 298.15 K, ±2 kJ/mol)

**CCN(C)C(=O)CCO**

| bond | radicals formed | bond dissociation enthalpy (kJ/mol) |
| --- | --- | --- |
| C-C | [CH3] (methyl radical) + [CH2]N(C)C(=O)CCO | 343 |
| C-C | [CH2]C(=O)N(C)CC + [CH2]O | 364 |
| C-C | CCN(C)[C]=O + [CH2]CO | 372 |
| C-N | CC[N]C(=O)CCO + [CH3] (methyl radical) | 374 |
| C-N | [CH2]C (ethyl radical) + C[N]C(=O)CCO | 378 |
| C-H | [CH2]N(CC)C(=O)CCO + [H] (hydrogen atom) | 384 |
| C-N | CC[N]C + O=[C]CCO | 387 |
| C-H | C[CH]N(C)C(=O)CCO + [H] (hydrogen atom) | 388 |
| C-H | CCN(C)C(=O)C[CH]O + [H] (hydrogen atom) | 395 |
| C-H | CCN(C)C(=O)[CH]CO + [H] (hydrogen atom) | 404 |
| C-O | [CH2]CC(=O)N(C)CC + [OH] (hydroxyl radical) | 409 |
| C-H | [CH2]CN(C)C(=O)CCO + [H] (hydrogen atom) | 428 |
| O-H | CCN(C)C(=O)CC[O] + [H] (hydrogen atom) | 452 |

**CCN(C)C(=O)CCc1ccccc1**

| bond | radicals formed | bond dissociation enthalpy (kJ/mol) |
| --- | --- | --- |
| C-C | [CH2]C(=O)N(C)CC + [CH2]c1ccccc1 (benzyl radical) | 317 |
| C-C | [CH3] (methyl radical) + [CH2]N(C)C(=O)CCc1ccccc1 | 347 |
| C-C | CCN(C)[C]=O + [CH2]Cc1ccccc1 | 364 |
| C-N | CC[N]C(=O)CCc1ccccc1 + [CH3] (methyl radical) | 369 |
| C-N | [CH2]C (ethyl radical) + C[N]C(=O)CCc1ccccc1 | 373 |
| C-H | CCN(C)C(=O)C[CH]c1ccccc1 + [H] (hydrogen atom) | 374 |
| C-N | CC[N]C + O=[C]CCc1ccccc1 | 381 |
| C-H | [CH2]N(CC)C(=O)CCc1ccccc1 + [H] (hydrogen atom) | 387 |
| C-H | C[CH]N(C)C(=O)CCc1ccccc1 + [H] (hydrogen atom) | 391 |
| C-H | CCN(C)C(=O)[CH]Cc1ccccc1 + [H] (hydrogen atom) | 398 |
| C-H | [CH2]CN(C)C(=O)CCc1ccccc1 + [H] (hydrogen atom) | 427 |
| C-C | [CH2]CC(=O)N(C)CC + [c]1ccccc1 (phenyl radical) | 436 |
| C-H | CCN(C)C(=O)CCc1c[c]ccc1 + [H] (hydrogen atom) | 470 |
| C-H | CCN(C)C(=O)CCc1cc[c]cc1 + [H] (hydrogen atom) | 472 |
| C-H | CCN(C)C(=O)CCc1[c]cccc1 + [H] (hydrogen atom) | 475 |

**CCN(C)C(=O)CF**

| bond | radicals formed | bond dissociation enthalpy (kJ/mol) |
| --- | --- | --- |
| C-C | [CH3] (methyl radical) + [CH2]N(C)C(=O)CF | 348 |
| C-C | CCN(C)[C]=O + [CH2]F | 351 |
| C-N | CC[N]C(=O)CF + [CH3] (methyl radical) | 373 |
| C-N | [CH2]C (ethyl radical) + C[N]C(=O)CF | 377 |
| C-N | CC[N]C + O=[C]CF | 380 |
| C-H | [CH2]N(CC)C(=O)CF + [H] (hydrogen atom) | 389 |
| C-H | C[CH]N(C)C(=O)CF + [H] (hydrogen atom) | 392 |
| C-H | CCN(C)C(=O)[CH]F + [H] (hydrogen atom) | 397 |
| C-H | [CH2]CN(C)C(=O)CF + [H] (hydrogen atom) | 428 |
| C-F | [CH2]C(=O)N(C)CC + [F] (fluorine atom) | 444 |

**CCN(C)C(=O)CN**

| bond | radicals formed | bond dissociation enthalpy (kJ/mol) |
| --- | --- | --- |
| C-C | CCN(C)[C]=O + [CH2]N | 329 |
| C-H | CCN(C)C(=O)[CH]N + [H] (hydrogen atom) | 340 |
| C-C | [CH3] (methyl radical) + [CH2]N(C)C(=O)CN | 342 |
| C-N | [CH2]C(=O)N(C)CC + [NH2] (amino radical) | 348 |
| C-N | CC[N]C(=O)CN + [CH3] (methyl radical) | 368 |
| C-N | [CH2]C (ethyl radical) + C[N]C(=O)CN | 372 |
| C-N | CC[N]C + NC[C]=O | 375 |
| C-H | [CH2]N(CC)C(=O)CN + [H] (hydrogen atom) | 383 |
| C-H | C[CH]N(C)C(=O)CN + [H] (hydrogen atom) | 387 |
| N-H | CCN(C)C(=O)C[NH] + [H] (hydrogen atom) | 417 |
| C-H | [CH2]CN(C)C(=O)CN + [H] (hydrogen atom) | 427 |

**CCN(C)C(=O)CN(C)C**

| bond | radicals formed | bond dissociation enthalpy (kJ/mol) |
| --- | --- | --- |
| C-N | [CH2]C(=O)N(C)CC + C[N]C | 318 |
| C-C | CCN(C)[C]=O + [CH2]N(C)C | 321 |
| C-N | CCN(C)C(=O)C[N]C + [CH3] (methyl radical) | 330 |
| C-C | [CH3] (methyl radical) + [CH2]N(C)C(=O)CN(C)C | 346 |
| C-H | CCN(C)C(=O)[CH]N(C)C + [H] (hydrogen atom) | 353 |
| C-N | CC[N]C(=O)CN(C)C + [CH3] (methyl radical) | 373 |
| C-N | CC[N]C + CN(C)C[C]=O | 373 |
| C-N | [CH2]C (ethyl radical) + C[N]C(=O)CN(C)C | 377 |
| C-H | [CH2]N(CC)C(=O)CN(C)C + [H] (hydrogen atom) | 386 |
| C-H | [CH2]N(C)CC(=O)N(C)CC + [H] (hydrogen atom) | 388 |
| C-H | C[CH]N(C)C(=O)CN(C)C + [H] (hydrogen atom) | 391 |
| C-H | [CH2]CN(C)C(=O)CN(C)C + [H] (hydrogen atom) | 428 |

**CCN(C)C(=O)CNC(C)=O**

| bond | radicals formed | bond dissociation enthalpy (kJ/mol) |
| --- | --- | --- |
| C-C | CCN(C)[C]=O + [CH2]NC(C)=O | 340 |
| C-C | [CH3] (methyl radical) + [CH2]N(C)C(=O)CNC(C)=O | 345 |
| C-H | CCN(C)C(=O)[CH]NC(C)=O + [H] (hydrogen atom) | 355 |
| C-C | CCN(C)C(=O)CN[C]=O + [CH3] (methyl radical) | 373 |
| C-N | CC[N]C(=O)CNC(C)=O + [CH3] (methyl radical) | 377 |
| C-N | [CH2]C (ethyl radical) + C[N]C(=O)CNC(C)=O | 380 |
| C-H | [CH2]N(CC)C(=O)CNC(C)=O + [H] (hydrogen atom) | 386 |
| C-H | C[CH]N(C)C(=O)CNC(C)=O + [H] (hydrogen atom) | 389 |
| C-N | CC[N]C + CC(=O)NC[C]=O | 393 |
| C-N | [CH2]C(=O)N(C)CC + CC([NH])=O | 397 |
| C-N | CCN(C)C(=O)C[NH] + C[C]=O (acetyl radical) | 410 |
| C-H | [CH2]C(=O)NCC(=O)N(C)CC + [H] (hydrogen atom) | 412 |
| C-H | [CH2]CN(C)C(=O)CNC(C)=O + [H] (hydrogen atom) | 428 |
| N-H | CCN(C)C(=O)C[N]C(C)=O + [H] (hydrogen atom) | 459 |